Vibrations, calculated (isolated molecules, harmonic)

C[C@@H]1OCCC[C@@H](CC(=O)c2nn[nH]n2)[C@H]1C(C)(C)C, C14H24N4O2:

Harmonic vibrations (cm^-1): 16, 21, 48, 54, 74, 82, 139, 160, 184, 193, 200, 218, 241, 250, 283, 293, 297, 303, 337, 343, 360, 385, 392, 410, 413, 444, 476, 509, 516, 530, 571, 585, 629, 636, 740, 753, 782, 798, 815, 839, 851, 893, 901, 939, 952, 955, 961, 964, 986, 1003, 1009, 1036, 1041, 1049, 1051, 1067, 1089, 1107, 1119, 1125, 1143, 1160, 1172, 1203, 1209, 1222, 1249, 1260, 1265, 1271, 1279, 1299, 1318, 1326, 1336, 1342, 1365, 1373, 1385, 1390, 1400, 1403, 1408, 1411, 1417, 1425, 1434, 1451, 1469, 1488, 1489, 1493, 1495, 1499, 1506, 1509, 1516, 1518, 1524, 1529, 1534, 1767, 2989, 3020, 3026, 3027, 3028, 3032, 3033, 3044, 3050, 3065, 3075, 3078, 3085, 3088, 3095, 3096, 3103, 3112, 3114, 3118, 3120, 3121, 3174, 3652
Zero-point energy: 1004.9 kJ/mol
Entropy at 298.15 K (vibrations below 60 cm^-1 counted as 60): 596.4 J/(mol K)
Rotational constants (GHz): 0.518, 0.210, 0.189

C[C@@H]([C@@H]1CCC[C@@H]1Cl)[C@@H]1CCCO[C@@H]1C, C13H23ClO:

Harmonic vibrations (cm^-1): 46, 60, 81, 112, 120, 146, 165, 182, 202, 244, 271, 281, 294, 309, 323, 344, 391, 432, 473, 507, 521, 609, 619, 645, 650, 727, 770, 806, 846, 856, 875, 888, 913, 920, 934, 958, 972, 992, 1005, 1021, 1034, 1045, 1053, 1070, 1092, 1122, 1139, 1144, 1158, 1171, 1198, 1200, 1224, 1228, 1251, 1253, 1264, 1291, 1305, 1310, 1314, 1327, 1335, 1343, 1352, 1355, 1366, 1382, 1386, 1393, 1400, 1412, 1416, 1421, 1422, 1485, 1487, 1492, 1494, 1495, 1506, 1514, 1516, 1520, 1523, 2989, 2996, 3012, 3022, 3030, 3036, 3043, 3047, 3052, 3054, 3058, 3072, 3074, 3088, 3102, 3104, 3117, 3119, 3124, 3126, 3128, 3129, 3136
Zero-point energy: 905.5 kJ/mol
Entropy at 298.15 K (vibrations below 60 cm^-1 counted as 60): 513.4 J/(mol K)
Rotational constants (GHz): 0.905, 0.330, 0.308

C[C@@H]1OCCCC[C@H]1Cl, C7H13ClO:

Harmonic vibrations (cm^-1): 82, 136, 198, 207, 257, 279, 309, 363, 374, 395, 430, 508, 598, 773, 797, 822, 860, 888, 949, 964, 990, 1037, 1076, 1104, 1125, 1152, 1166, 1178, 1213, 1250, 1261, 1286, 1310, 1339, 1368, 1378, 1386, 1398, 1401, 1415, 1418, 1489, 1492, 1498, 1499, 1504, 1515, 3003, 3014, 3034, 3038, 3041, 3051, 3075, 3082, 3088, 3098, 3101, 3130, 3153
Zero-point energy: 510.5 kJ/mol
Entropy at 298.15 K (vibrations below 60 cm^-1 counted as 60): 389.9 J/(mol K)
Rotational constants (GHz): 2.063, 1.087, 0.771

C[C@@H]1OCN[C@@H](NC(=O)C2CCSCC2)C[C@H]1Cc1nn[nH]n1, C14H24N6O2S:

Harmonic vibrations (cm^-1): 9, 20, 25, 39, 47, 59, 87, 90, 120, 158, 164, 190, 219, 223, 238, 243, 258, 263, 282, 325, 345, 353, 365, 393, 395, 411, 416, 454, 478, 498, 505, 592, 596, 617, 675, 679, 696, 708, 737, 763, 770, 780, 809, 810, 835, 839, 876, 902, 921, 923, 942, 994, 1012, 1012, 1029, 1034, 1049, 1060, 1062, 1071, 1089, 1093, 1099, 1105, 1114, 1142, 1144, 1149, 1156, 1176, 1185, 1191, 1205, 1220, 1235, 1244, 1254, 1261, 1277, 1283, 1304, 1309, 1329, 1336, 1341, 1347, 1348, 1367, 1374, 1376, 1379, 1386, 1404, 1407, 1414, 1418, 1426, 1469, 1476, 1480, 1482, 1482, 1488, 1494, 1500, 1511, 1512, 1524, 1524, 1547, 1732, 3001, 3006, 3022, 3026, 3028, 3028, 3033, 3035, 3038, 3044, 3062, 3070, 3093, 3093, 3097, 3107, 3107, 3108, 3115, 3124, 3140, 3526, 3636, 3662
Zero-point energy: 1051.4 kJ/mol
Entropy at 298.15 K (vibrations below 60 cm^-1 counted as 60): 646.4 J/(mol K)
Rotational constants (GHz): 0.416, 0.101, 0.088

C[C@@H]1OCNC[C@@H]1OC(F)(F)F, C6H10F3NO2:

Harmonic vibrations (cm^-1): 34, 66, 94, 164, 195, 234, 248, 306, 322, 364, 423, 461, 482, 503, 580, 613, 631, 682, 696, 805, 832, 879, 899, 968, 983, 1030, 1038, 1070, 1088, 1139, 1183, 1187, 1202, 1205, 1258, 1273, 1325, 1338, 1349, 1366, 1378, 1392, 1411, 1422, 1429, 1496, 1500, 1502, 1517, 1523, 3045, 3057, 3062, 3072, 3082, 3123, 3138, 3144, 3145, 3522
Zero-point energy: 457.4 kJ/mol
Entropy at 298.15 K (vibrations below 60 cm^-1 counted as 60): 432.5 J/(mol K)
Rotational constants (GHz): 1.814, 0.572, 0.512

C[C@@H]1OCNC[C@H]1OC(F)(F)F, C6H10F3NO2:

Harmonic vibrations (cm^-1): 39, 63, 88, 158, 212, 224, 229, 308, 364, 384, 394, 437, 474, 502, 515, 620, 632, 678, 691, 806, 848, 887, 901, 967, 999, 1053, 1062, 1084, 1120, 1129, 1178, 1183, 1195, 1217, 1263, 1275, 1323, 1333, 1344, 1353, 1370, 1399, 1413, 1424, 1429, 1494, 1498, 1503, 1508, 1510, 2978, 3015, 3048, 3054, 3074, 3122, 3135, 3144, 3147, 3531
Zero-point energy: 456.5 kJ/mol
Entropy at 298.15 K (vibrations below 60 cm^-1 counted as 60): 434.2 J/(mol K)
Rotational constants (GHz): 1.723, 0.604, 0.500